# Conformers, computed (isolated molecules, atoms numbered as in the SMILES, hydrogens last, machine-learned potential, ±0.1 kcal/mol)

## C[C@@H](Oc1ccc(OC(F)(F)F)cc1)c1ccccc1

conformer: shape, energy above the lowest (kcal/mol)
1: C1-C2-O3-C4 -168°; C2-O3-C4-C5 179°; C6-C7-O8-C9 91°; C7-O8-C9-F10 180°; C1-C2-C15-C16 89°, 0.00
2: C1-C2-O3-C4 -167°; C2-O3-C4-C5 -2°; C6-C7-O8-C9 92°; C7-O8-C9-F10 60°; C1-C2-C15-C16 90°, 0.00
3: C1-C2-O3-C4 -166°; C2-O3-C4-C5 177°; C6-C7-O8-C9 89°; C7-O8-C9-F10 59°; C1-C2-C15-C16 89°, 0.01
4: C1-C2-O3-C4 -168°; C2-O3-C4-C5 179°; C6-C7-O8-C9 94°; C7-O8-C9-F10 -60°; C1-C2-C15-C16 90°, 0.01
5: C1-C2-O3-C4 -166°; C2-O3-C4-C5 -5°; C6-C7-O8-C9 173°; C7-O8-C9-F10 64°; C1-C2-C15-C16 90°, 1.11

## COC(=O)c1ccc(-c2ccccc2)nn1

1: C1-O2-C3-O4 0°; O2-C3-C5-C6 -179°; C7-C8-C9-C10 28°, 0.00
2: C1-O2-C3-O4 0°; O2-C3-C5-C6 2°; C7-C8-C9-C10 -154°, 1.72
3: C1-O2-C3-O4 -167°; O2-C3-C5-C6 -151°; C7-C8-C9-C10 -154°, 6.96
4: C1-O2-C3-O4 -166°; O2-C3-C5-C6 -150°; C7-C8-C9-C10 156°, 7.05

## CC(=O)O[C@@H](Cc1ccc(C#N)cc1)C(=O)O

1: C1-C2-O4-C5 177°; C2-O4-C5-C6 170°; O4-C5-C6-C7 -64°; C5-C6-C7-C8 92°; O4-C5-C15-O16 -17°, 0.00
2: C1-C2-O4-C5 177°; C2-O4-C5-C6 166°; O4-C5-C6-C7 66°; C5-C6-C7-C8 -84°; O4-C5-C15-O16 175°, 0.34
3: C1-C2-O4-C5 179°; C2-O4-C5-C6 170°; O4-C5-C6-C7 -65°; C5-C6-C7-C8 91°; O4-C5-C15-O16 166°, 0.63
4: C1-C2-O4-C5 177°; C2-O4-C5-C6 178°; O4-C5-C6-C7 178°; C5-C6-C7-C8 77°; O4-C5-C15-O16 -37°, 0.86
5: C1-C2-O4-C5 -179°; C2-O4-C5-C6 78°; O4-C5-C6-C7 53°; C5-C6-C7-C8 83°; O4-C5-C15-O16 -176°, 1.50

## C[C@@H]([C@@H]1CN[C@@H]2CCCCO[C@@H]2C1)[C@@]12OCC[C@@H]1O2

1: C1-C2-C3-C4 66°; C1-C2-C14-O15 -178°; C2 on C3 equatorial; C7 on C6 axial; O11 on C12 equatorial, 0.00
2: C1-C2-C3-C4 49°; C1-C2-C14-O15 -57°; C2 on C3 equatorial; C7 on C6 axial; O11 on C12 equatorial, 0.32
3: C1-C2-C3-C4 178°; C1-C2-C14-O15 -65°; C2 on C3 equatorial; C7 on C6 axial; O11 on C12 equatorial, 0.69
4: C1-C2-C3-C4 50°; C1-C2-C14-O15 71°; C2 on C3 equatorial; C7 on C6 axial; O11 on C12 equatorial, 1.28
5: C1-C2-C3-C4 -167°; C1-C2-C14-O15 77°; C2 on C3 equatorial; C7 on C6 axial; O11 on C12 equatorial, 2.27

## CN[C@@H](C(=O)[C@@H]1CCC[C@H]2CC[C@@H]2C1)c1ccccc1S(N)(=O)=O

1: C1-N2-C3-C4 167°; N2-C3-C4-O5 156°; C3-C4-C6-C7 -64°; N2-C3-C15-C16 101°; C19-C20-S21-N22 83°; hydrogen bond N2-H···O23 2.11 Å; hydrogen bond N22-H···O5 2.02 Å, 0.00
2: C1-N2-C3-C4 74°; N2-C3-C4-O5 -148°; C3-C4-C6-C7 -126°; N2-C3-C15-C16 -41°; C19-C20-S21-N22 -110°; hydrogen bond N22-H···O5 1.93 Å, 0.16
3: C1-N2-C3-C4 163°; N2-C3-C4-O5 142°; C3-C4-C6-C7 102°; N2-C3-C15-C16 106°; C19-C20-S21-N22 87°; hydrogen bond N2-H···O23 2.02 Å; hydrogen bond N22-H···O5 1.94 Å, 3.17
4: C1-N2-C3-C4 172°; N2-C3-C4-O5 98°; C3-C4-C6-C7 113°; N2-C3-C15-C16 -29°; C19-C20-S21-N22 -8°, 5.77
5: C1-N2-C3-C4 -69°; N2-C3-C4-O5 146°; C3-C4-C6-C7 -75°; N2-C3-C15-C16 -83°; C19-C20-S21-N22 117°, 5.98